Distorted molecules, computed positions (Å) and forces (kcal/mol/Å, ±0.2). Atoms in the order of the SMILES, hydrogens last

C[S@](=O)C(=O)Cc1cccs1

Energy above the relaxed shape: 25.5 kcal/mol

19
positions, forces
C 1.002 2.125 0.616 65.3 -28.1 40.6
S -0.051 1.516 2.047 29.2 1.0 -8.9
O 0.607 0.256 2.554 -18.2 22.8 -13.6
C -1.424 1.129 0.875 -8.0 21.9 -19.1
O -1.987 2.046 0.300 16.8 -31.5 21.0
C -1.649 -0.354 0.730 -38.1 71.1 -134.7
C -0.753 -0.920 -0.322 28.7 -10.1 7.7
C 0.448 -1.559 -0.075 1.7 11.3 -67.4
C 1.165 -1.840 -1.332 -25.9 12.3 35.4
C 0.460 -1.376 -2.421 71.1 -51.8 -44.5
S -0.965 -0.661 -2.017 -44.1 18.6 9.5
H 0.598 2.920 0.050 -16.7 19.2 -5.2
H 1.208 1.244 -0.037 -4.3 13.5 13.4
H 2.028 2.452 1.133 -52.5 -15.7 -26.1
H -2.683 -0.459 0.437 -10.3 -0.7 -5.8
H -1.569 -0.757 1.595 25.8 -69.9 128.7
H 0.860 -1.649 0.884 7.6 -8.4 26.4
H 2.123 -2.339 -1.363 -2.1 -0.1 -3.5
H 0.822 -1.667 -3.491 -26.2 24.6 46.3

OC[C@H](Cl)B(O)O

Energy above the relaxed shape: 14.3 kcal/mol

13
positions, forces
O -0.939 -1.470 0.838 -2.7 -5.7 -29.1
C -1.371 -0.293 0.070 42.5 64.9 224.7
C -0.207 0.761 0.191 -13.0 -13.5 -24.0
Cl -0.829 2.246 -0.590 1.2 3.7 -1.0
B 1.135 0.238 -0.497 1.4 1.9 0.5
O 1.964 1.127 -1.092 0.9 -0.2 -0.5
O 1.463 -1.078 -0.458 0.2 0.2 -0.7
H -0.969 -1.336 1.788 -4.8 10.3 -5.2
H -1.596 -0.533 -0.829 -31.6 -41.5 -135.8
H -2.230 0.156 0.665 15.0 -13.2 -30.1
H 0.011 1.045 1.224 -8.3 -6.8 0.2
H 2.749 0.697 -1.440 -0.1 0.0 -0.1
H 0.790 -1.591 0.008 -0.7 -0.3 1.0

C=C[C@H](NC(C)=O)OC/C=C\SC

Energy above the relaxed shape: 3.8 kcal/mol

28
positions, forces
C 2.198 1.361 1.583 -0.1 -0.1 -1.0
C 1.141 0.712 2.067 0.0 0.0 0.5
C 0.155 0.012 1.186 0.1 -0.1 -0.9
N -1.188 0.463 1.411 -0.3 0.4 -0.7
C -2.007 0.835 0.384 0.7 -0.4 1.1
C -3.448 1.062 0.764 0.0 -0.4 0.1
O -1.610 0.975 -0.759 0.0 0.1 -0.8
O 0.202 -1.387 1.455 0.3 -0.3 0.0
C 1.094 -2.066 0.569 -2.5 -1.4 0.7
C 0.428 -2.273 -0.754 -43.4 -37.5 -2.0
C 0.694 -1.601 -1.880 -2.7 -2.6 0.9
S 1.981 -0.427 -2.086 0.4 0.1 0.4
C 1.054 0.791 -3.046 0.2 0.0 -0.4
H 2.367 1.422 0.515 -0.1 0.0 0.6
H 2.914 1.839 2.235 0.2 0.2 0.3
H 0.974 0.630 3.136 0.0 0.0 -0.3
H 0.371 0.209 0.136 -0.2 0.0 0.6
H -1.595 0.291 2.313 -0.2 0.0 0.4
H -3.587 1.200 1.833 0.0 0.2 0.2
H -3.820 1.929 0.228 -0.1 0.4 -0.2
H -4.023 0.194 0.445 -0.2 0.0 -0.1
H 2.026 -1.505 0.469 0.0 0.2 -0.6
H 1.317 -3.017 1.048 0.1 0.0 0.0
H -0.475 -3.050 -0.772 47.9 41.3 1.0
H 0.094 -1.775 -2.765 0.0 0.1 -0.3
H 0.208 1.156 -2.469 -0.2 0.1 0.2
H 0.715 0.351 -3.982 0.0 0.0 0.1
H 1.739 1.606 -3.265 0.0 -0.1 0.0

C=C[C@H](N/C=C/C(N)=O)c1ccco1

Energy above the relaxed shape: 10.8 kcal/mol

26
positions, forces
C -2.389 0.562 0.227 -8.3 31.5 100.1
C -1.346 0.341 1.020 -16.7 12.2 32.1
C -0.083 -0.265 0.619 49.9 -32.4 -29.0
N 0.013 -0.550 -0.836 -7.6 16.5 17.0
C 0.347 0.409 -1.734 5.7 16.1 28.6
C 0.500 1.726 -1.489 -11.1 4.3 -6.4
C 0.883 2.599 -2.614 -0.8 -20.2 35.3
N 1.028 3.889 -2.292 -2.2 49.4 13.9
O 1.166 2.198 -3.703 7.3 -19.9 -50.7
C 0.203 -1.561 1.350 -26.7 17.7 -4.4
C -0.649 -2.417 1.971 11.5 -14.9 12.2
C 0.188 -3.495 2.486 10.2 36.9 -27.4
C 1.455 -3.172 2.081 -11.2 -15.6 14.0
O 1.479 -2.002 1.400 3.1 0.1 -1.1
H -3.267 1.067 0.646 7.2 -7.7 -8.7
H -2.342 0.310 -0.730 -0.7 -22.1 -92.0
H -1.343 0.608 2.094 -6.7 -0.4 -16.5
H 0.763 0.414 0.869 -9.4 -3.0 -3.1
H 0.156 -1.489 -1.126 0.4 -12.3 2.1
H 0.576 0.076 -2.704 3.6 -10.2 -26.0
H 0.248 2.205 -0.558 0.2 -3.4 6.0
H 0.575 4.287 -1.498 -3.4 -6.2 12.0
H 1.134 4.572 -3.013 5.1 -4.5 -13.1
H -1.718 -2.300 2.096 5.9 0.6 -2.5
H -0.114 -4.342 3.034 -4.2 -15.8 9.9
H 2.400 -3.668 2.234 -0.9 3.3 -2.4

NC(=O)/C=C\C=C/c1cccs1

Energy above the relaxed shape: 6.0 kcal/mol

21
positions, forces
N -2.742 -3.091 -1.788 -43.0 -6.7 -7.8
C -1.580 -2.608 -1.293 -27.8 15.1 6.7
O -0.579 -3.259 -1.372 41.9 -14.9 0.4
C -1.731 -1.256 -0.680 28.5 -11.5 -3.0
C -0.733 -0.583 -0.075 14.0 2.1 9.7
C 0.637 -1.055 0.204 -32.5 -65.7 -25.2
C 1.626 -0.322 0.701 22.9 6.4 4.8
C 1.597 1.108 0.899 -6.1 24.0 -6.3
C 0.957 2.115 0.166 6.7 -23.4 1.9
C 1.197 3.412 0.660 0.0 6.2 1.9
C 2.003 3.365 1.778 5.5 42.7 3.3
S 2.510 1.812 2.190 -5.9 -9.4 -4.5
H -3.635 -2.647 -1.582 15.3 -4.5 -2.9
H -2.799 -4.050 -2.121 7.8 11.9 4.9
H -2.687 -0.808 -0.774 -15.8 9.5 0.7
H -0.961 0.400 0.327 -2.1 -1.1 -1.7
H 0.801 -2.175 -0.008 -4.0 46.3 9.9
H 2.569 -0.818 0.943 -7.6 2.6 -0.5
H 0.394 1.903 -0.738 2.1 0.3 4.4
H 0.804 4.319 0.169 8.4 -13.5 13.6
H 2.383 4.228 2.355 -8.2 -16.4 -10.3

[SiH3]c1ccc(Br)cc1

Energy above the relaxed shape: 50.9 kcal/mol

15
positions, forces
Si -0.828 1.627 1.822 72.4 -16.5 9.9
C -0.210 0.407 0.550 38.6 -44.6 -37.1
C 0.268 -0.966 0.766 -40.9 125.8 86.6
C 0.693 -1.746 -0.238 7.2 -51.4 148.8
C 0.631 -1.322 -1.415 -10.3 48.1 -200.9
Br 1.297 -2.470 -2.724 6.1 -15.8 -23.5
C 0.161 -0.065 -1.853 47.5 -93.2 173.7
C -0.033 0.779 -0.813 -64.4 28.2 7.1
H -0.050 1.389 3.121 -9.7 5.5 -17.0
H -2.150 1.558 2.110 -65.4 -12.5 12.9
H -0.679 2.960 1.313 9.8 16.8 -6.7
H 0.401 -1.085 1.855 -2.7 -28.2 -17.4
H 1.058 -2.667 0.075 18.0 -37.4 -3.3
H 0.109 0.231 -2.750 -5.0 42.6 -153.5
H -0.415 1.670 -1.264 -1.3 32.5 20.3

CN(C)C[C@H](O)[C@H](O)[C@H]1CO1

Energy above the relaxed shape: 12.7 kcal/mol

26
positions, forces
C 2.457 1.054 -0.472 -8.9 -26.0 44.5
N 1.530 0.359 -1.373 65.0 16.8 -26.5
C 1.760 0.917 -2.732 -3.2 -17.2 13.9
C 0.212 0.514 -0.952 -69.9 33.6 -16.3
C -0.129 -0.367 0.185 19.4 -16.2 46.5
O 0.362 -1.679 -0.035 30.1 6.6 -26.8
C -1.589 -0.506 0.458 -32.2 -20.1 -0.7
O -2.137 0.760 0.724 67.7 15.1 -29.0
C -1.871 -1.483 1.629 15.9 16.0 -27.7
C -1.885 -1.027 3.010 -12.1 60.7 -59.1
O -3.111 -1.248 2.253 -4.0 -2.9 11.3
H 2.393 0.593 0.563 -1.2 13.4 -26.0
H 3.486 0.942 -0.752 9.9 -5.8 -12.6
H 2.268 2.119 -0.365 -8.0 6.9 -3.0
H 2.798 0.761 -3.029 -1.5 0.5 4.0
H 1.535 1.981 -2.761 -2.1 5.3 -1.7
H 1.134 0.377 -3.431 -4.5 1.2 -3.7
H -0.086 1.557 -0.690 9.4 -6.4 0.2
H -0.502 0.274 -1.768 13.2 -3.7 2.1
H 0.345 0.028 1.128 -8.7 -3.8 -14.6
H 1.143 -1.519 -0.646 -26.4 -8.8 20.9
H -2.105 -0.960 -0.439 13.2 8.3 14.1
H -2.949 0.625 1.111 -66.0 -11.4 31.4
H -1.616 -2.500 1.382 -2.5 -6.6 3.4
H -1.676 0.038 3.167 -1.9 -11.5 3.4
H -1.707 -1.681 3.759 9.4 -43.9 52.0

Cc1cccc(S)c1

Energy above the relaxed shape: 23.9 kcal/mol

16
positions, forces
C -0.113 -0.050 -2.414 -92.1 17.1 18.8
C -0.020 0.149 -0.910 -31.5 -107.4 -16.5
C 0.630 1.183 -0.331 16.1 44.4 -92.9
C 0.817 1.296 0.984 -3.6 10.8 83.9
C 0.296 0.316 1.829 -19.6 -35.5 -50.6
C -0.385 -0.852 1.254 10.3 23.5 7.6
S -1.076 -2.147 2.247 17.6 20.2 29.6
C -0.559 -0.992 -0.121 73.2 140.0 32.2
H -1.109 0.414 -2.774 22.8 -18.4 15.6
H 0.515 0.539 -2.961 55.3 28.4 -28.7
H -0.163 -1.062 -2.786 8.7 -6.5 7.2
H 1.010 1.971 -1.053 -8.3 -21.2 25.6
H 1.271 2.214 1.407 -4.2 -19.9 -5.1
H 0.374 0.398 2.870 2.8 1.1 29.5
H -0.558 -1.630 3.429 -12.8 -15.3 -20.9
H -1.000 -1.785 -0.544 -34.7 -61.4 -35.4